Computed enthalpies of isomers (gas phase, 298.15 K, ±0.013 eV):

**C19H32O**

{"isomer": "C1C[C@@H]2CC[C@@H](CO[C@@H]3CC[C@@H]4CCC[C@H]4C3)C[C@H]2C1", "enthalpy_above_the_lowest_of_these_ev": 0.221}
{"isomer": "C1C[C@@H]2CC[C@H](CO[C@@H]3CC[C@@H]4CCC[C@@H]4C3)C[C@H]2C1", "enthalpy_above_the_lowest_of_these_ev": 0.075}
{"isomer": "C1C[C@@H]2CC[C@@H](CO[C@@H]3CC[C@@H]4CCC[C@H]4C3)C[C@@H]2C1", "enthalpy_above_the_lowest_of_these_ev": 0.001}
{"isomer": "C1C[C@@H]2CC[C@@H](CO[C@H]3CC[C@@H]4CCC[C@@H]4C3)C[C@H]2C1", "enthalpy_above_the_lowest_of_these_ev": 0.000}

**C14H23ClN6O**

{"isomer": "CC(=O)N[C@@H]1[C@@H](Cc2c[nH]cn2)C[C@H]2NCNC[C@@]2(N)[C@H]1Cl", "enthalpy_above_the_lowest_of_these_ev": 0.255}
{"isomer": "CC(=O)N[C@@H]1[C@@H](Cc2c[nH]cn2)C[C@H]2NCNC[C@]2(N)[C@@H]1Cl", "enthalpy_above_the_lowest_of_these_ev": 0.048}
{"isomer": "CC(=O)N[C@@H]1[C@@H](Cc2c[nH]cn2)C[C@@H]2NCNC[C@@]2(N)[C@@H]1Cl", "enthalpy_above_the_lowest_of_these_ev": 0.044}
{"isomer": "CC(=O)N[C@@H]1[C@H](Cc2c[nH]cn2)C[C@@H]2NCNC[C@@]2(N)[C@@H]1Cl", "enthalpy_above_the_lowest_of_these_ev": 0.000}